# Geometry, calculated (gas phase, Å, at the energy minimum)

## CP(C)COc1ccco1, C7H11O2P

Rotational constants (GHz): 3.092, 0.529, 0.513

21
C7H11O2P
C 1.27 -0.05 2.63
O 0.10 1.64 -1.86
H 2.05 -0.37 3.32
H -0.39 2.89 -3.45
H -1.05 -1.50 0.03
H -1.40 -0.18 1.16
H 1.71 0.58 1.86
P 0.47 -1.54 1.91
H -2.92 1.93 -3.09
C 1.81 -2.13 0.82
C -0.60 0.79 -1.09
H 2.61 -2.55 1.43
O 0.14 0.18 -0.17
C -1.91 0.75 -1.44
H 0.54 0.53 3.19
H 2.21 -1.34 0.19
C -0.79 2.18 -2.75
H -2.69 0.16 -0.99
C -2.03 1.68 -2.54
H 1.44 -2.93 0.18
C -0.60 -0.73 0.65

## CP(C)COc1ccnc(/N=N\c2ccsn2)n1, C10H12N5OPS

Rotational constants (GHz): 0.581, 0.234, 0.203

30
C10H12N5OPS
N 0.39 1.13 2.04
S -0.11 2.68 2.23
H 1.88 0.56 -0.42
C 0.97 0.48 -4.08
C 1.53 0.93 -1.38
H 1.03 -0.16 -4.96
H -2.83 -0.84 -1.40
H -0.87 3.35 4.47
C -0.19 1.25 4.29
C -0.47 -1.38 1.42
H -3.57 -0.67 1.00
H -0.31 0.86 5.29
H 0.99 -2.35 -3.18
N 0.73 -0.84 3.34
C -2.15 -0.99 -0.57
C 0.28 0.51 3.19
H 1.99 1.90 -1.56
O -0.40 -1.41 -2.06
C -0.48 2.53 3.89
N 0.04 -1.55 0.20
H 1.43 -2.21 -1.47
P 2.01 -0.20 -2.73
C -0.81 -1.32 -0.79
C -2.55 -0.90 0.74
N -1.70 -1.09 1.78
H -0.07 0.59 -3.78
N 0.44 -1.70 2.49
C 0.99 -1.69 -2.32
H 1.36 1.46 -4.36
H 0.44 1.07 -1.32

## CP(C)COc1nn[nH]n1, C4H9N4OP

Rotational constants (GHz): 3.215, 0.531, 0.519

19
C4H9N4OP
H 1.77 1.48 2.74
N -0.38 -2.59 -1.09
H 1.34 -0.02 1.88
H -0.61 -3.95 -2.61
H 1.00 1.03 -1.23
C 1.61 1.03 1.76
N -0.37 -2.03 -3.25
N -0.47 -2.98 -2.36
N -0.20 -0.92 -2.58
C -1.17 1.42 1.84
O -0.07 -0.46 -0.25
H -0.75 1.27 -1.18
H -2.08 1.75 1.33
H -1.20 0.34 1.95
H -1.16 1.89 2.82
P 0.30 1.98 0.89
C -0.21 -1.28 -1.28
H 2.54 1.11 1.21
C 0.11 0.93 -0.60

## CP(C)COc1nnoc1S[C@H]1C[C@@H]1S(C)(=O)=O, C9H15N2O4PS2

Rotational constants (GHz): 0.339, 0.286, 0.203

33
C9H15N2O4PS2
H 0.93 3.11 -1.48
C 2.44 -1.16 -1.19
N -3.61 0.20 -1.84
P 1.44 -2.67 -1.50
H -0.68 2.58 -0.92
H 2.50 -0.57 -2.10
S 1.00 2.44 0.74
S -2.47 0.09 1.86
C 0.39 2.36 -0.92
O 0.59 3.69 1.31
H -1.71 2.42 1.72
C -0.25 1.37 2.99
N -2.49 -0.35 -2.04
H -0.17 -1.34 -2.74
H 0.59 1.37 -1.31
H 0.36 0.17 1.21
H 0.48 -4.09 0.21
C 0.11 1.17 1.55
O -3.75 0.44 -0.47
C -2.64 -0.02 0.13
C 1.19 -3.26 0.21
C -0.21 -1.91 -1.81
H -0.95 -2.69 -1.92
C -1.84 -0.52 -0.85
C -1.32 1.44 1.95
O -0.61 -1.03 -0.73
H 2.04 -0.54 -0.38
H 0.04 2.31 3.44
H 0.82 -2.48 0.87
H -0.20 0.50 3.62
O 2.38 2.07 0.72
H 2.14 -3.63 0.59
H 3.45 -1.47 -0.92

## CP(C)COc1onnc1C#N, C6H8N3O2P

Rotational constants (GHz): 1.435, 0.589, 0.461

20
C6H8N3O2P
H 1.91 -0.72 2.10
C -2.48 0.57 0.08
H 2.27 -0.30 -1.77
O -2.84 -0.69 1.84
C -2.01 -0.47 0.85
N -3.66 0.98 0.66
N -1.51 1.66 -2.04
H 0.62 -1.90 -0.26
P 1.03 0.50 0.20
C -1.96 1.18 -1.08
C 2.34 -0.33 1.18
O -0.97 -1.27 0.80
N -3.92 0.30 1.67
H 2.82 -1.14 0.63
C 1.87 0.65 -1.42
H 1.16 1.04 -2.15
H -0.48 -0.86 -1.18
H 3.10 0.40 1.46
C 0.02 -0.99 -0.22
H 2.69 1.37 -1.33

## CP(C)C[P@](C)[C@]1(C)CC[C@H](Oc2nncnc2C#N)C1, C14H22N4OP2

Rotational constants (GHz): 0.362, 0.167, 0.144

43
C14H22N4OP2
H 1.33 -3.31 0.51
N -2.71 3.20 1.76
C -1.27 -2.40 -0.12
C 0.86 -2.59 1.18
H 0.28 -3.14 1.92
C -3.79 1.42 -1.80
H -3.31 4.94 0.87
H 5.29 2.16 -0.76
H 1.65 -2.05 1.71
H 3.79 -1.27 -2.37
N -2.55 1.88 1.64
H 4.76 -1.02 -0.91
H 4.79 1.08 0.56
C -0.65 -0.57 1.39
H -1.09 -0.02 -2.08
H 0.37 0.90 -2.46
C -2.34 -2.23 0.96
H -1.64 -1.97 -1.06
N -3.58 3.36 -0.45
P 3.31 0.90 -1.40
H -2.64 -0.52 2.32
H 2.77 -0.52 0.50
H 5.20 -0.22 -2.43
C -3.42 2.06 -0.57
H 3.90 2.59 0.25
H -0.40 0.46 1.15
O -2.78 -0.00 0.32
C -2.90 1.30 0.50
P 0.92 -0.95 -1.03
C -0.05 -1.62 0.41
H -0.41 1.13 -0.89
C -3.20 3.87 0.73
C 2.18 0.10 -0.18
H -1.03 -3.44 -0.32
N -4.06 0.86 -2.78
H -3.35 -2.44 0.62
H -2.12 -2.86 1.82
C -2.16 -0.78 1.38
C 4.37 -0.54 -1.81
C -0.17 0.39 -1.66
C 4.43 1.76 -0.22
H -0.28 -0.75 2.40
H 1.70 0.89 0.41